# Computed conformers (isolated molecules, atoms numbered as in the SMILES, hydrogens last, ±0.1 kcal/mol)

## C=C[C@@H](O)/C=C\C#CC

{"conformer": "1", "shape": "C1-C2-C3-O4 -4°; C2-C3-O4-H14 178°; C2-C3-C5-C6 117°", "energy_above_the_lowest_kcal_per_mol": 0.00}
{"conformer": "2", "shape": "C1-C2-C3-O4 122°; C2-C3-O4-H14 -54°; C2-C3-C5-C6 98°", "energy_above_the_lowest_kcal_per_mol": 0.35}
{"conformer": "3", "shape": "C1-C2-C3-O4 -9°; C2-C3-O4-H14 -57°; C2-C3-C5-C6 93°", "energy_above_the_lowest_kcal_per_mol": 0.37}
{"conformer": "4", "shape": "C1-C2-C3-O4 128°; C2-C3-O4-H14 174°; C2-C3-C5-C6 122°", "energy_above_the_lowest_kcal_per_mol": 0.53}
{"conformer": "5", "shape": "C1-C2-C3-O4 128°; C2-C3-O4-H14 175°; C2-C3-C5-C6 121°", "energy_above_the_lowest_kcal_per_mol": 0.54}

## Cc1ccc(CC(N)=C=O)cc1

{"conformer": "1", "shape": "C4-C5-C6-C7 -122°; C5-C6-C7-N8 58°; C6-C7-N8-H20 63°", "energy_above_the_lowest_kcal_per_mol": 0.00}
{"conformer": "2", "shape": "C4-C5-C6-C7 84°; C5-C6-C7-N8 62°; C6-C7-N8-H20 147°", "energy_above_the_lowest_kcal_per_mol": 1.16}
{"conformer": "3", "shape": "C4-C5-C6-C7 106°; C5-C6-C7-N8 -61°; C6-C7-N8-H20 -145°", "energy_above_the_lowest_kcal_per_mol": 1.18}
{"conformer": "4", "shape": "C4-C5-C6-C7 64°; C5-C6-C7-N8 62°; C6-C7-N8-H20 -92°", "energy_above_the_lowest_kcal_per_mol": 1.23}

## COC(=O)C[C@@](N)(O)NC(C)=O

{"conformer": "1", "shape": "C1-O2-C3-O4 1°; O2-C3-C5-C6 133°; C3-C5-C6-N7 -60°; C5-C6-N7-H18 173°; C5-C6-O8-H20 -45°; hydrogen bond N7-H···O12 2.24 Å; hydrogen bond O8-H···O4 1.91 Å", "energy_above_the_lowest_kcal_per_mol": 0.00}
{"conformer": "2", "shape": "C1-O2-C3-O4 2°; O2-C3-C5-C6 117°; C3-C5-C6-N7 177°; C5-C6-N7-H18 70°; C5-C6-O8-H20 176°; hydrogen bond N7-H···O12 2.30 Å; hydrogen bond O8-H···O12 2.09 Å; hydrogen bond N9-H···O4 2.09 Å", "energy_above_the_lowest_kcal_per_mol": 0.07}
{"conformer": "3", "shape": "C1-O2-C3-O4 2°; O2-C3-C5-C6 119°; C3-C5-C6-N7 179°; C5-C6-N7-H18 176°; C5-C6-O8-H20 175°; hydrogen bond O8-H···O12 2.06 Å; hydrogen bond N9-H···O4 2.04 Å", "energy_above_the_lowest_kcal_per_mol": 1.69}
{"conformer": "4", "shape": "C1-O2-C3-O4 0°; O2-C3-C5-C6 -144°; C3-C5-C6-N7 -59°; C5-C6-N7-H18 -75°; C5-C6-O8-H20 -150°; hydrogen bond N7-H···O12 2.19 Å; hydrogen bond N7-H···O4 2.10 Å", "energy_above_the_lowest_kcal_per_mol": 1.83}
{"conformer": "5", "shape": "C1-O2-C3-O4 1°; O2-C3-C5-C6 -161°; C3-C5-C6-N7 60°; C5-C6-N7-H18 62°; C5-C6-O8-H20 164°; hydrogen bond O8-H···O12 1.83 Å; hydrogen bond N9-H···O4 2.14 Å", "energy_above_the_lowest_kcal_per_mol": 2.24}

## O=C(Oc1cc(CCl)c2ccoc2c1)[C@@H]1C[C@@H]2CCN[C@@H]2S1

{"conformer": "1", "shape": "O1-C2-O3-C4 4°; C2-O3-C4-C5 88°; C5-C6-C7-Cl8 113°; O1-C2-C15-C16 14°", "energy_above_the_lowest_kcal_per_mol": 0.00}
{"conformer": "2", "shape": "O1-C2-O3-C4 6°; C2-O3-C4-C5 65°; C5-C6-C7-Cl8 113°; O1-C2-C15-C16 15°", "energy_above_the_lowest_kcal_per_mol": 0.43}
{"conformer": "3", "shape": "O1-C2-O3-C4 5°; C2-O3-C4-C5 71°; C5-C6-C7-Cl8 113°; O1-C2-C15-C16 16°", "energy_above_the_lowest_kcal_per_mol": 0.43}
{"conformer": "4", "shape": "O1-C2-O3-C4 4°; C2-O3-C4-C5 -132°; C5-C6-C7-Cl8 111°; O1-C2-C15-C16 9°", "energy_above_the_lowest_kcal_per_mol": 0.84}
{"conformer": "5", "shape": "O1-C2-O3-C4 5°; C2-O3-C4-C5 61°; C5-C6-C7-Cl8 113°; O1-C2-C15-C16 6°", "energy_above_the_lowest_kcal_per_mol": 0.91}

## O=C(Oc1cc(CCl)c2ccoc2c1)[C@@H]1C[C@H]2CCN[C@@H]2S1

{"conformer": "1", "shape": "O1-C2-O3-C4 8°; C2-O3-C4-C5 67°; C5-C6-C7-Cl8 111°; O1-C2-C15-C16 12°", "energy_above_the_lowest_kcal_per_mol": 0.00}
{"conformer": "2", "shape": "O1-C2-O3-C4 8°; C2-O3-C4-C5 71°; C5-C6-C7-Cl8 114°; O1-C2-C15-C16 12°", "energy_above_the_lowest_kcal_per_mol": 0.07}
{"conformer": "3", "shape": "O1-C2-O3-C4 8°; C2-O3-C4-C5 -114°; C5-C6-C7-Cl8 -109°; O1-C2-C15-C16 13°", "energy_above_the_lowest_kcal_per_mol": 0.19}
{"conformer": "4", "shape": "O1-C2-O3-C4 6°; C2-O3-C4-C5 -98°; C5-C6-C7-Cl8 113°; O1-C2-C15-C16 12°", "energy_above_the_lowest_kcal_per_mol": 0.33}
{"conformer": "5", "shape": "O1-C2-O3-C4 5°; C2-O3-C4-C5 124°; C5-C6-C7-Cl8 -114°; O1-C2-C15-C16 10°", "energy_above_the_lowest_kcal_per_mol": 0.33}

## O=C(Oc1cc(CCl)c2ccoc2c1)[C@@H]1C[C@H]2CCN[C@H]2S1

{"conformer": "1", "shape": "O1-C2-O3-C4 4°; C2-O3-C4-C5 66°; C5-C6-C7-Cl8 113°; O1-C2-C15-C16 11°", "energy_above_the_lowest_kcal_per_mol": 0.00}
{"conformer": "2", "shape": "O1-C2-O3-C4 3°; C2-O3-C4-C5 110°; C5-C6-C7-Cl8 112°; O1-C2-C15-C16 8°", "energy_above_the_lowest_kcal_per_mol": 0.25}
{"conformer": "3", "shape": "O1-C2-O3-C4 7°; C2-O3-C4-C5 68°; C5-C6-C7-Cl8 111°; O1-C2-C15-C16 16°", "energy_above_the_lowest_kcal_per_mol": 1.74}
{"conformer": "4", "shape": "O1-C2-O3-C4 7°; C2-O3-C4-C5 -96°; C5-C6-C7-Cl8 -112°; O1-C2-C15-C16 13°", "energy_above_the_lowest_kcal_per_mol": 1.82}
{"conformer": "5", "shape": "O1-C2-O3-C4 9°; C2-O3-C4-C5 97°; C5-C6-C7-Cl8 112°; O1-C2-C15-C16 15°", "energy_above_the_lowest_kcal_per_mol": 1.93}